Reaction enthalpies from bond strengths, calculated (gas phase, 298.15 K, bond dissociation enthalpies in kJ/mol, from a machine-learned potential, ±2 kJ/mol)

FC=CCF + Cl -> FC=CC(F)Cl + [H][H]: ΔH 60.1 kJ/mol
  broken: C-H in FC=CCF 358.5, Cl-H in Cl 431.1
  formed: C-Cl in FC=CC(F)Cl 294.1, H-H in [H][H] 435.4

CN(C)CC(=O)CF + S -> O=C(S)CF + CN(C)C: ΔH -6.9 kJ/mol
  broken: C-C in CN(C)CC(=O)CF 314.1, S-H in S 380.5
  formed: C-S in O=C(S)CF 314.7, C-H in CN(C)C 386.8

CN1CCN(C=O)CC1 + S -> O=CS + CN1CCNCC1: ΔH 69.9 kJ/mol
  broken: C-N in CN1CCN(C=O)CC1 397.0, S-H in S 380.5
  formed: C-S in O=CS 309.2, N-H in CN1CCNCC1 398.4